Conformers of CC(=O)[C@@H]1[C@@H]2CCC[C@H]2N1C, computed (isolated molecules, atoms numbered as in the SMILES, hydrogens last, machine-learned potential, ±0.004 eV):

conformer  shape              energy above the lowest (eV)
1          C1-C2-C4-C5 -94°   0.000
2          C1-C2-C4-C5 -161°  0.058
3          C1-C2-C4-C5 133°   0.167